Distorted molecules: computed positions (Å), displacements from the relaxed shape (Å), forces (kcal/mol/Å, ±0.2) and work on the way back, half of force times distance (kcal/mol); atoms in the order of the SMILES, hydrogens last

N#CCO[N+](=O)[O-]

atom	x (Å)	y (Å)	z (Å)	dx (Å)	dy (Å)	dz (Å)	Fx (kcal/mol/Å)	Fy (kcal/mol/Å)	Fz (kcal/mol/Å)	work (kcal/mol)
N1	0.223	1.006	2.393	0.000	0.000	0.000	-1.6	-0.5	0.8	0.0
C2	0.387	0.846	1.261	0.000	0.000	0.000	10.4	6.4	17.1	0.0
C3	0.602	0.668	-0.180	0.000	0.000	0.000	127.3	28.6	73.0	0.0
O4	-0.436	0.287	-0.771	0.142	0.052	0.080	-196.2	-53.5	-119.1	20.1
N5	-0.881	-1.139	-0.596	0.000	0.000	0.000	26.7	-8.4	20.7	0.0
O6	-1.895	-1.479	-1.122	0.000	0.000	0.000	14.5	26.8	0.4	0.0
O7	-0.101	-1.749	0.084	0.000	0.000	0.000	-4.5	-6.5	-1.6	0.0
H8	1.427	-0.017	-0.351	0.000	0.000	0.000	13.9	2.3	5.4	0.0
H9	0.817	1.629	-0.640	0.000	0.000	0.000	9.5	4.7	3.3	0.0

Sum of the work: 20.1 kcal/mol. Energy above the relaxed shape: 17.8 kcal/mol

CC(=O)NCC(=N)c1ccc(C#N)cc1

atom	x (Å)	y (Å)	z (Å)	dx (Å)	dy (Å)	dz (Å)	Fx (kcal/mol/Å)	Fy (kcal/mol/Å)	Fz (kcal/mol/Å)	work (kcal/mol)
C1	0.102	3.579	-0.183	0.000	0.000	0.000	-0.2	-0.6	0.4	0.0
C2	0.757	2.364	-0.788	0.000	0.000	0.000	-0.4	1.5	-2.4	0.0
O3	0.599	2.060	-1.959	0.000	0.000	0.000	0.2	0.0	0.7	0.0
N4	1.523	1.626	0.060	0.000	0.000	0.000	6.6	-6.2	0.5	0.0
C5	2.255	0.457	-0.373	0.000	0.000	0.000	79.4	14.5	18.8	0.0
C6	1.782	-0.814	0.294	0.000	0.000	0.000	11.0	1.8	2.7	0.0
N7	2.668	-1.532	0.869	0.000	0.000	0.000	-1.2	-1.3	1.0	0.0
C8	0.335	-1.155	0.226	0.000	0.000	0.000	-0.6	1.4	-1.4	0.0
C9	-0.445	-0.767	-0.867	0.000	0.000	0.000	0.8	-0.2	0.6	0.0
C10	-1.780	-1.136	-0.942	0.000	0.000	0.000	-0.2	0.1	-0.2	0.0
C11	-2.354	-1.881	0.088	0.000	0.000	0.000	-0.2	-0.3	0.2	0.0
C12	-3.737	-2.258	0.017	0.000	0.000	0.000	-1.8	-0.6	-0.1	0.0
N13	-4.852	-2.568	-0.035	0.000	0.000	0.000	1.8	0.6	0.1	0.0
C14	-1.590	-2.253	1.196	0.000	0.000	0.000	-0.5	0.0	-0.1	0.0
C15	-0.257	-1.888	1.258	0.000	0.000	0.000	0.7	-0.2	0.3	0.0
H16	0.404	4.453	-0.754	0.000	0.000	0.000	0.2	0.3	-0.2	0.0
H17	0.354	3.726	0.865	0.000	0.000	0.000	0.0	0.0	-0.2	0.0
H18	-0.976	3.473	-0.282	0.000	0.000	0.000	0.1	0.0	0.0	0.0
H19	1.632	1.941	1.007	0.000	0.000	0.000	0.0	-0.4	0.1	0.0
H20	3.635	0.590	-0.094	0.318	0.031	0.064	-100.6	-11.3	-21.0	16.8
H21	2.123	0.395	-1.453	0.000	0.000	0.000	5.6	1.2	0.8	0.0
H22	2.257	-2.387	1.240	0.000	0.000	0.000	-0.5	-0.6	-0.2	0.0
H23	-0.019	-0.169	-1.660	0.000	0.000	0.000	-0.1	0.1	-0.3	0.0
H24	-2.379	-0.846	-1.792	0.000	0.000	0.000	-0.2	0.1	-0.1	0.0
H25	-2.047	-2.815	1.998	0.000	0.000	0.000	0.1	0.1	0.0	0.0
H26	0.327	-2.160	2.128	0.000	0.000	0.000	0.0	0.0	0.0	0.0

Sum of the work: 16.8 kcal/mol. Energy above the relaxed shape: 22.9 kcal/mol